**Conformers, calculated (gas phase, atoms numbered as in the SMILES, hydrogens last, ±0.1 kcal/mol)**

CC(=O)N[C@@H]1[C@@H](O)[C@H](C)CC[C@H]1F

conformer: shape | ΔE (kcal/mol)
1: C1-C2-N4-C5 -168°; C2-N4-C5-C6 -84°; C5-C6-O7-H20 -1°; N4 on C5 equatorial; O7 on C6 equatorial; C9 on C8 equatorial; F13 on C12 equatorial; hydrogen bond O7-H···O3 1.81 Å | 0.00
2: C1-C2-N4-C5 171°; C2-N4-C5-C6 67°; C5-C6-O7-H20 -59°; N4 on C5 equatorial; O7 on C6 equatorial; C9 on C8 equatorial; F13 on C12 equatorial | 1.71
3: C1-C2-N4-C5 -179°; C2-N4-C5-C6 61°; C5-C6-O7-H20 -158°; N4 on C5 equatorial; O7 on C6 equatorial; C9 on C8 equatorial; F13 on C12 equatorial | 2.91
4: C1-C2-N4-C5 19°; C2-N4-C5-C6 -147°; C5-C6-O7-H20 -47°; N4 on C5 equatorial; O7 on C6 equatorial; C9 on C8 equatorial; F13 on C12 equatorial | 3.38
5: C1-C2-N4-C5 -172°; C2-N4-C5-C6 -60°; C5-C6-O7-H20 -53°; hydrogen bond O7-H···O3 1.80 Å | 5.42

CS[C@@H]1CCN(S(C)(=O)=O)C(=O)C1

1: C1-S2-C3-C4 -72°; C5-N6-S7-C8 -133° | 0.00
2: C1-S2-C3-C4 -177°; C5-N6-S7-C8 -135° | 0.02
3: C1-S2-C3-C4 -71°; C5-N6-S7-C8 111° | 0.25
4: C1-S2-C3-C4 57°; C5-N6-S7-C8 -134° | 0.78
5: C1-S2-C3-C4 70°; C5-N6-S7-C8 132° | 0.89